## Computed bond dissociation enthalpy by substituent (isolated molecules, 298.15 K, ±0.6 kcal/mol)

| substituent | molecule | product | bond dissociation enthalpy (kcal/mol) |
| --- | --- | --- | --- |
| chloro | O=C(O)c1cccc(C(=O)OCCl)c1 | O=C(O)c1c[c]cc(C(=O)OCCl)c1 + [H] | 112.3 |
| acetamido | CC(=O)NCOC(=O)c1cccc(C(=O)O)c1 | CC(=O)NCOC(=O)c1c[c]cc(C(=O)O)c1 + [H] | 113.2 |
| tert-butyl | CC(C)(C)COC(=O)c1cccc(C(=O)O)c1 | CC(C)(C)COC(=O)c1c[c]cc(C(=O)O)c1 + [H] | 113.3 |
| amino | NCOC(=O)c1cccc(C(=O)O)c1 | NCOC(=O)c1c[c]cc(C(=O)O)c1 + [H] | 113.4 |
| aminomethyl | NCCOC(=O)c1cccc(C(=O)O)c1 | NCCOC(=O)c1c[c]cc(C(=O)O)c1 + [H] | 113.4 |
| cyclopropyl | O=C(O)c1cccc(C(=O)OCC2CC2)c1 | O=C(O)c1c[c]cc(C(=O)OCC2CC2)c1 + [H] | 113.4 |
| hydroxymethyl | O=C(O)c1cccc(C(=O)OCCO)c1 | O=C(O)c1c[c]cc(C(=O)OCCO)c1 + [H] | 113.4 |
| methoxy | COCOC(=O)c1cccc(C(=O)O)c1 | COCOC(=O)c1c[c]cc(C(=O)O)c1 + [H] | 113.4 |
| acetyl | CC(=O)COC(=O)c1cccc(C(=O)O)c1 | CC(=O)COC(=O)c1c[c]cc(C(=O)O)c1 + [H] | 113.5 |
| methoxycarbonyl | COC(=O)COC(=O)c1cccc(C(=O)O)c1 | COC(=O)COC(=O)c1c[c]cc(C(=O)O)c1 + [H] | 113.5 |
| ethynyl | C#CCOC(=O)c1cccc(C(=O)O)c1 | C#CCOC(=O)c1c[c]cc(C(=O)O)c1 + [H] | 113.5 |
| methylthio | CSCOC(=O)c1cccc(C(=O)O)c1 | CSCOC(=O)c1c[c]cc(C(=O)O)c1 + [H] | 113.5 |
| formyl | O=CCOC(=O)c1cccc(C(=O)O)c1 | O=CCOC(=O)c1c[c]cc(C(=O)O)c1 + [H] | 113.5 |
| hydroxy | O=C(O)c1cccc(C(=O)OCO)c1 | O=C(O)c1c[c]cc(C(=O)OCO)c1 + [H] | 113.5 |
| carbamoyl | NC(=O)COC(=O)c1cccc(C(=O)O)c1 | NC(=O)COC(=O)c1c[c]cc(C(=O)O)c1 + [H] | 113.6 |
| fluoro | O=C(O)c1cccc(C(=O)OCF)c1 | O=C(O)c1c[c]cc(C(=O)OCF)c1 + [H] | 113.6 |
| bromo | O=C(O)c1cccc(C(=O)OCBr)c1 | O=C(O)c1c[c]cc(C(=O)OCBr)c1 + [H] | 113.6 |
| cyano | N#CCOC(=O)c1cccc(C(=O)O)c1 | N#CCOC(=O)c1c[c]cc(C(=O)O)c1 + [H] | 113.7 |
| methylsulfonyl | CS(=O)(=O)COC(=O)c1cccc(C(=O)O)c1 | CS(=O)(=O)COC(=O)c1c[c]cc(C(=O)O)c1 + [H] | 113.7 |
| nitro | O=C(O)c1cccc(C(=O)OC[N+](=O)[O-])c1 | O=C(O)c1c[c]cc(C(=O)OC[N+](=O)[O-])c1 + [H] | 113.7 |

| substituent | molecule | product | bond dissociation enthalpy (kcal/mol) |
| --- | --- | --- | --- |
| isopropyl | CC(C)c1cscc1Cl | CC(C)c1[c]scc1Cl + [H] | 116.3 |
| ethyl | CCc1cscc1Cl | CCc1[c]scc1Cl + [H] | 117.6 |
| aminomethyl | NCc1cscc1Cl | NCc1[c]scc1Cl + [H] | 117.7 |
| dimethylamino | CN(C)c1cscc1Cl | CN(C)c1[c]scc1Cl + [H] | 117.7 |
| acetoxy | CC(=O)Oc1cscc1Cl | CC(=O)Oc1[c]scc1Cl + [H] | 117.9 |
| H | Clc1ccsc1 | Clc1c[c]sc1 + [H] | 117.9 |
| acetyl | CC(=O)c1cscc1Cl | CC(=O)c1[c]scc1Cl + [H] | 117.9 |
| hydroxymethyl | OCc1cscc1Cl | OCc1[c]scc1Cl + [H] | 118.0 |
| benzyl | Clc1cscc1Cc1ccccc1 | Clc1cs[c]c1Cc1ccccc1 + [H] | 118.4 |
| acetamido | CC(=O)Nc1cscc1Cl | CC(=O)Nc1[c]scc1Cl + [H] | 118.6 |
| methoxycarbonyl | COC(=O)c1cscc1Cl | COC(=O)c1[c]scc1Cl + [H] | 118.6 |
| ethynyl | C#Cc1cscc1Cl | C#Cc1[c]scc1Cl + [H] | 118.9 |
| bromo | Clc1cscc1Br | Clc1cs[c]c1Br + [H] | 119.3 |
| trifluoromethyl | FC(F)(F)c1cscc1Cl | FC(F)(F)c1[c]scc1Cl + [H] | 119.4 |
| formyl | O=Cc1cscc1Cl | O=Cc1[c]scc1Cl + [H] | 119.6 |
| hydroxy | Oc1cscc1Cl | Oc1[c]scc1Cl + [H] | 119.8 |
| carbamoyl | NC(=O)c1cscc1Cl | NC(=O)c1[c]scc1Cl + [H] | 120.0 |
| fluoro | Fc1cscc1Cl | Fc1[c]scc1Cl + [H] | 120.2 |
| methylsulfonyl | CS(=O)(=O)c1cscc1Cl | CS(=O)(=O)c1[c]scc1Cl + [H] | 120.3 |
| nitro | O=[N+]([O-])c1cscc1Cl | O=[N+]([O-])c1[c]scc1Cl + [H] | 120.4 |

| substituent | molecule | product | bond dissociation enthalpy (kcal/mol) |
| --- | --- | --- | --- |
| carbamoyl | N#Cc1cccc2ccc(C(N)=O)cc12 | N#Cc1cccc2ccc(C(N)=O)[c]c12 + [H] | 112.1 |
| tert-butyl | CC(C)(C)c1ccc2cccc(C#N)c2c1 | CC(C)(C)c1[c]c2c(C#N)cccc2cc1 + [H] | 112.8 |
| dimethylamino | CN(C)c1ccc2cccc(C#N)c2c1 | CN(C)c1[c]c2c(C#N)cccc2cc1 + [H] | 113.2 |
| acetyl | CC(=O)c1ccc2cccc(C#N)c2c1 | CC(=O)c1[c]c2c(C#N)cccc2cc1 + [H] | 113.2 |
| methylthio | CSc1ccc2cccc(C#N)c2c1 | CSc1[c]c2c(C#N)cccc2cc1 + [H] | 113.7 |
| cyclopropyl | N#Cc1cccc2ccc(C3CC3)cc12 | N#Cc1cccc2ccc(C3CC3)[c]c12 + [H] | 113.8 |
| phenyl | N#Cc1cccc2ccc(-c3ccccc3)cc12 | N#Cc1cccc2ccc(-c3ccccc3)[c]c12 + [H] | 114.0 |
| ethyl | CCc1ccc2cccc(C#N)c2c1 | CCc1[c]c2c(C#N)cccc2cc1 + [H] | 114.1 |
| aminomethyl | N#Cc1cccc2ccc(CN)cc12 | N#Cc1cccc2ccc(CN)[c]c12 + [H] | 114.1 |
| mercapto | N#Cc1cccc2ccc(S)cc12 | N#Cc1cccc2ccc(S)[c]c12 + [H] | 114.4 |
| vinyl | C=Cc1ccc2cccc(C#N)c2c1 | C=Cc1[c]c2c(C#N)cccc2cc1 + [H] | 114.4 |
| methoxy | COc1ccc2cccc(C#N)c2c1 | COc1[c]c2c(C#N)cccc2cc1 + [H] | 114.5 |
| formyl | N#Cc1cccc2ccc(C=O)cc12 | N#Cc1cccc2ccc(C=O)[c]c12 + [H] | 114.9 |
| amino | N#Cc1cccc2ccc(N)cc12 | N#Cc1cccc2ccc(N)[c]c12 + [H] | 115.1 |
| carboxy | N#Cc1cccc2ccc(C(=O)O)cc12 | N#Cc1cccc2ccc(C(=O)O)[c]c12 + [H] | 115.4 |
| methylsulfonyl | CS(=O)(=O)c1ccc2cccc(C#N)c2c1 | CS(=O)(=O)c1[c]c2c(C#N)cccc2cc1 + [H] | 115.5 |
| chloro | N#Cc1cccc2ccc(Cl)cc12 | N#Cc1cccc2ccc(Cl)[c]c12 + [H] | 116.1 |
| acetoxy | CC(=O)Oc1ccc2cccc(C#N)c2c1 | CC(=O)Oc1[c]c2c(C#N)cccc2cc1 + [H] | 116.5 |
| fluoro | N#Cc1cccc2ccc(F)cc12 | N#Cc1cccc2ccc(F)[c]c12 + [H] | 117.1 |
| nitro | N#Cc1cccc2ccc([N+](=O)[O-])cc12 | N#Cc1cccc2ccc([N+](=O)[O-])[c]c12 + [H] | 117.2 |